Geometry (calculated, isolated molecules, Å, at the energy minimum)

21
C6H13NO
C -0.647 0.973 2.165
O -1.224 0.490 3.368
H 0.182 -2.084 0.716
H 0.062 1.598 -2.120
H -1.491 1.078 -1.435
C 1.142 -0.864 -2.076
N -0.001 -0.377 -1.324
H -0.818 -0.358 3.560
C 0.388 -0.009 0.003
H 1.919 -0.095 -2.201
H 1.227 -1.028 1.788
H -1.241 1.841 1.883
H 1.581 -1.715 -1.559
H 0.818 -1.185 -3.065
C -0.653 -0.054 1.075
H -0.955 0.435 -2.993
H 0.380 1.314 2.338
C -0.624 0.746 -2.003
C 0.448 -1.089 1.040
H -1.628 -0.401 0.758
H 1.133 0.786 0.084

Structure: CN(C)[C@@H]1C[C@H]1CO

17
C5H10ClN
H -0.514 -1.876 1.133
H 1.907 -0.835 0.963
H -0.869 2.040 -0.209
H -1.933 -0.918 1.577
H 0.112 -0.473 -1.533
C -1.427 1.131 0.006
H 2.309 -1.442 -0.721
H 2.129 0.936 -1.559
H -2.140 1.341 0.801
C 0.479 -0.156 -0.554
H -1.772 -1.543 -0.076
Cl 1.925 2.010 0.540
N -0.509 0.093 0.442
C 1.714 0.695 -0.594
C -1.221 -1.126 0.781
C 1.800 -0.717 -0.104
H -1.989 0.838 -0.895

Structure: CN(C)[C@@H]1C[C@@H]1Cl

17
C5H10ClN
N -0.325 0.474 0.437
H 1.442 -0.345 -0.497
H -1.333 -0.431 -1.879
C -0.347 -0.836 -1.707
H 1.208 0.544 1.913
H -0.743 2.506 0.650
H -0.428 0.955 2.465
C -0.207 -1.797 -0.568
H -1.081 -2.034 0.018
C -0.165 1.851 0.000
H -0.012 -0.728 2.113
C 0.356 -0.422 -0.443
Cl 0.885 -3.158 -0.730
C 0.141 0.304 1.803
H 0.259 -1.016 -2.582
H -0.534 1.955 -1.018
H 0.885 2.177 0.025

Structure: CN(C)[C@@H]1C[C@H]1Cl

19
C5H12N2
C -0.006 1.444 1.423
H -2.532 0.109 -1.147
C -0.368 0.292 -0.627
C 1.824 0.438 0.253
H -0.578 -2.993 -0.648
H 0.237 -1.972 0.332
H -0.236 1.131 -1.310
H 0.146 2.418 0.935
H 0.570 1.431 2.347
C -1.741 -0.320 -0.550
H 2.411 0.410 1.170
C -0.609 -1.055 -1.235
N 0.408 0.338 0.577
H -2.033 -0.699 0.419
H -0.639 -1.092 -2.314
H -1.062 1.342 1.666
H 2.058 1.372 -0.279
N 0.038 -2.191 -0.637
H 2.109 -0.403 -0.376

Structure: CN(C)[C@@H]1C[C@@H]1N

19
C5H12N2
H -2.746 1.387 0.084
C 0.348 -0.278 -1.928
C -0.269 -0.126 1.734
H -0.220 0.605 2.526
C 2.111 -0.546 -0.336
C -1.390 0.026 0.744
H 0.686 0.724 -2.232
H -1.785 -0.899 0.337
N -2.276 1.142 0.945
H -2.988 0.913 1.625
H 0.821 -1.011 -2.581
H 2.332 -0.789 0.702
H 0.042 -1.130 1.981
H 0.241 1.399 0.214
H 2.547 0.439 -0.562
H 2.588 -1.286 -0.977
N 0.674 -0.575 -0.545
H -0.730 -0.334 -2.067
C 0.014 0.340 0.337

Structure: CN(C)[C@@H]1C[C@H]1N

18
C5H11NO
H -1.326 1.952 -0.429
N -0.557 -0.029 -0.359
H 2.764 -0.522 0.313
O -0.061 -1.081 2.130
C 1.719 -0.776 0.403
H 1.436 -1.751 0.033
C 0.942 -0.281 1.588
C 0.699 0.325 0.236
H 1.066 1.331 0.037
H -0.167 0.755 -2.296
H 0.301 -0.936 -2.031
H -1.640 1.046 1.066
C -0.450 -0.184 -1.800
H -2.533 0.651 -0.411
H 1.449 0.298 2.343
H -0.669 -1.249 1.397
H -1.408 -0.510 -2.203
C -1.567 0.962 -0.017

Structure: CN(C)[C@@H]1C[C@@H]1O